Distorted molecules, calculated positions (Å), relaxed positions (Å), forces (eV/Å, ±0.009) and work on the way back, half of force times distance (eV). Atoms in the order of the SMILES, hydrogens last

CS(=O)(=O)[C@@H](N)Cc1ccc(C#N)cc1

atom  x (Å)   y (Å)   z (Å)   x0 (Å)  y0 (Å)  z0 (Å)  Fx (eV/Å)  Fy (eV/Å)  Fz (eV/Å)  work (eV)
C1    2.268   0.250   0.039   2.228   0.255   0.051   -3.458     -0.732     2.018      0.079
S2    1.530   1.625   0.986   1.513   1.609   0.934   -5.500     -3.197     -7.672     0.272
O3    2.430   1.997   1.902   2.479   2.018   1.917   5.742      2.749      6.002      0.215
O4    1.021   2.551   -0.015  1.010   2.570   -0.011  0.241      -0.277     0.978      -0.002
C5    0.093   0.914   1.895   0.094   0.945   1.880   -0.350     2.724      -1.260     0.051
N6    -0.147  1.801   3.003   -0.161  1.804   3.004   -1.348     1.772      -0.271     0.012
C7    -1.159  0.860   0.983   -1.164  0.829   1.025   0.168      -2.963     1.958      0.087
C8    -1.078  -0.156  -0.138  -1.057  -0.140  -0.119  0.057      0.267      0.730      0.010
C9    -1.049  -1.545  0.118   -1.020  -1.514  0.127   0.030      1.215      -1.056     0.015
C10   -0.924  -2.429  -0.934  -0.882  -2.421  -0.912  0.467      -0.828     1.193      0.020
C11   -0.766  -1.948  -2.214  -0.787  -1.954  -2.225  -0.269     -0.637     -1.443     0.013
C12   -0.631  -2.893  -3.313  -0.639  -2.886  -3.305  0.140      -0.381     -0.522     -0.004
N13   -0.515  -3.646  -4.200  -0.515  -3.639  -4.176  -0.126     0.789      0.950      0.014
C14   -0.835  -0.596  -2.491  -0.836  -0.584  -2.486  -0.363     0.933      0.981      0.008
C15   -0.999  0.325   -1.429  -0.970  0.313   -1.435  0.369      -0.682     -1.084     0.013
H16   2.513   -0.524  0.761   2.517   -0.514  0.763   0.208      -0.063     -0.100     0.000
H17   3.073   0.623   -0.442  3.112   0.668   -0.431  2.675      1.222      -1.399     0.072
H18   1.526   -0.110  -0.674  1.529   -0.125  -0.689  0.122      0.022      0.100      -0.001
H19   0.428   -0.001  2.266   0.423   -0.034  2.237   0.315      -1.735     0.452      0.021
H20   0.678   1.995   3.539   0.694   1.969   3.521   0.458      -0.192     0.168      0.005
H21   -0.498  2.761   2.703   -0.498  2.705   2.688   0.535      -1.851     0.240      0.050
H22   -1.950  0.530   1.700   -1.961  0.520   1.703   0.298      0.373      -0.579     -0.004
H23   -1.395  1.805   0.618   -1.409  1.822   0.648   -0.223     1.624      -0.551     0.007
H24   -1.090  -1.897  1.110   -1.101  -1.879  1.144   -0.161     -0.367     1.002      0.015
H25   -0.854  -3.497  -0.716  -0.851  -3.483  -0.718  -0.134     0.366      -0.272     0.003
H26   -0.823  -0.263  -3.502  -0.765  -0.231  -3.504  0.213      0.211      -0.536     0.010
H27   -0.976  1.401   -1.607  -0.980  1.376   -1.631  -0.108     -0.363     -0.028     0.005

Sum of the work: 0.984 eV. Energy above the relaxed shape: 0.926 eV

C/N=C(\Br)CCN

atom  x (Å)   y (Å)   z (Å)   x0 (Å)  y0 (Å)  z0 (Å)  Fx (eV/Å)  Fy (eV/Å)  Fz (eV/Å)  work (eV)
C1    0.632   -2.621  -0.008  0.632   -2.621  -0.008  -0.021     0.017      0.026      0.000
N2    0.905   -1.200  -0.072  0.905   -1.200  -0.072  0.048      0.534      0.035      0.000
C3    0.281   -0.363  0.610   0.281   -0.363  0.610   -1.008     -1.187     0.516      0.000
Br4   -1.170  -0.868  1.836   -1.170  -0.868  1.836   -0.451     -0.576     0.332      0.000
C5    0.325   1.081   0.690   0.508   1.113   0.576   6.463      0.721      -4.690     0.870
C6    -0.650  1.876   -0.080  -0.650  1.876   -0.080  -2.032     0.302      0.254      0.000
N7    -0.952  1.500   -1.451  -0.952  1.500   -1.451  0.244      -0.076     0.157      0.000
H8    -0.438  -2.824  -0.065  -0.438  -2.824  -0.065  0.006      0.020      0.011      0.000
H9    1.004   -3.024  0.933   1.004   -3.024  0.933   -0.003     0.010      0.013      0.000
H10   1.144   -3.115  -0.828  1.144   -3.115  -0.828  0.015      0.015      -0.011     0.000
H11   0.652   1.473   1.596   0.652   1.473   1.596   -0.233     0.442      1.877      0.000
H12   1.428   1.275   0.013   1.428   1.275   0.013   -2.559     -0.460     1.663      0.000
H13   -1.553  1.747   0.515   -1.553  1.747   0.515   -0.653     0.412      -0.311     0.000
H14   -0.404  2.937   -0.058  -0.404  2.937   -0.058  0.167      -0.145     0.112      0.000
H15   -1.270  0.541   -1.493  -1.270  0.541   -1.493  -0.025     -0.013     -0.014     0.000
H16   -0.120  1.551   -2.025  -0.120  1.551   -2.025  0.039      -0.018     0.031      0.000

Sum of the work: 0.870 eV. Energy above the relaxed shape: 1.016 eV

CCCOC(=O)CN=[N+]=[N-]

atom  x (Å)   y (Å)   z (Å)   x0 (Å)  y0 (Å)  z0 (Å)  Fx (eV/Å)  Fy (eV/Å)  Fz (eV/Å)  work (eV)
C1    -0.268  -0.042  -3.171  -0.329  0.034   -3.204  -4.343     5.486      -2.216     0.377
C2    0.247   -0.139  -1.911  0.099   -0.476  -1.835  -4.957     -11.559    4.860      2.499
C3    -1.046  -0.171  -0.887  -0.986  -0.221  -0.812  2.387      1.099      1.304      0.093
O4    -0.764  -0.780  0.609   -0.621  -0.728  0.488   1.884      3.657      -4.109     0.478
C5    0.207   0.080   1.077   0.144   0.080   1.229   -2.763     -7.082     7.650      0.668
O6    0.651   1.127   0.985   0.538   1.165   0.894   1.334      4.388      -3.263     0.156
C7    0.482   -0.603  2.705   0.409   -0.555  2.579   -2.366     -4.406     -4.599     0.270
N8    1.390   0.168   3.381   1.436   0.135   3.346   4.101      -14.463    -2.581     0.378
N9    1.106   1.191   3.588   1.158   1.306   3.634   -2.353     22.748     6.679      1.400
N10   1.103   2.368   3.996   1.031   2.378   3.977   -0.595     -6.359     -2.482     0.013
H11   -0.490  1.031   -3.164  -0.511  1.108   -3.180  -0.844     0.680      -1.144     0.044
H12   -1.119  -0.489  -3.666  -1.244  -0.455  -3.538  -0.403     -0.916     1.245      0.089
H13   0.413   -0.059  -3.854  0.441   -0.157  -3.949  4.471      -0.434     -4.171     0.282
H14   0.221   -1.513  -2.039  0.305   -1.546  -1.873  1.828      3.003      1.470      0.149
H15   1.044   0.308   -1.474  1.011   0.027   -1.515  2.379      1.315      0.583      -0.236
H16   -2.003  -0.647  -1.094  -1.900  -0.755  -1.066  0.524      0.169      -0.686     0.008
H17   -1.011  0.918   -0.781  -1.198  0.844   -0.727  -1.557     -0.084     0.844      0.171
H18   -0.520  -0.840  3.148   -0.540  -0.608  3.119   0.651      1.245      0.061      0.137
H19   0.769   -1.680  2.470   0.757   -1.573  2.431   0.618      1.518      0.553      0.067

Sum of the work: 7.047 eV. Energy above the relaxed shape: 7.451 eV

CC(C)(C)[C@@H](Cl)Cc1ccncc1

atom  x (Å)   y (Å)   z (Å)   x0 (Å)  y0 (Å)  z0 (Å)  Fx (eV/Å)  Fy (eV/Å)  Fz (eV/Å)  work (eV)
C1    -0.014  0.418   -2.611  -0.054  0.457   -2.573  -0.219     3.452      2.574      0.121
C2    0.054   1.449   -1.393  0.066   1.410   -1.379  2.978      -2.829     -0.373     0.070
C3    1.248   2.364   -1.702  1.250   2.340   -1.636  -0.274     -1.874     3.739      0.146
C4    -1.164  2.175   -1.233  -1.214  2.233   -1.253  -4.666     3.442      -0.686     0.223
C5    0.401   0.549   -0.095  0.337   0.569   -0.120  -6.228     2.964      -0.119     0.230
Cl6   0.618   1.590   1.317   0.646   1.620   1.314   0.633      0.102      0.235      0.010
C7    -0.776  -0.438  0.282   -0.762  -0.421  0.261   -0.921     2.653      -1.005     0.027
C8    -0.390  -1.379  1.294   -0.319  -1.390  1.319   2.448      -1.464     1.915      0.119
C9    -0.665  -1.176  2.654   -0.698  -1.258  2.649   0.854      -3.541     0.272      0.130
C10   -0.276  -2.167  3.593   -0.232  -2.177  3.583   1.579      0.228      -3.642     0.052
N11   0.549   -3.188  3.196   0.572   -3.200  3.284   -1.581     0.162      4.488      0.178
C12   0.944   -3.338  2.000   0.932   -3.322  2.004   0.311      0.938      -3.163     -0.001
C13   0.540   -2.407  1.003   0.517   -2.458  0.999   -0.381     -0.586     -0.730     0.021
H14   -0.093  0.974   -3.480  -0.074  1.033   -3.497  0.188      1.126      -1.840     0.051
H15   0.808   -0.183  -2.613  0.800   -0.222  -2.624  2.128      -1.792     -0.096     0.027
H16   -0.899  -0.055  -2.514  -0.965  -0.139  -2.539  -2.654     -2.179     0.195      0.177
H17   1.089   2.908   -2.531  1.094   2.886   -2.567  -0.530     1.966      -2.883     0.029
H18   2.145   1.803   -1.765  2.178   1.771   -1.729  0.832      -0.790     -0.533     0.017
H19   1.438   2.972   -0.837  1.373   3.062   -0.833  -0.143     0.823      0.226      0.042
H20   -2.117  1.558   -1.148  -2.090  1.598   -1.119  1.309      0.439      -0.028     0.026
H21   -1.215  2.920   -0.367  -1.155  2.925   -0.414  0.431      -1.134     -0.949     0.032
H22   -1.407  2.867   -2.166  -1.363  2.814   -2.164  0.687      -1.373     1.606      0.053
H23   1.194   0.051   -0.368  1.274   0.030   -0.265  4.595      -2.641     -0.641     0.179
H24   -1.035  -0.976  -0.613  -1.041  -0.981  -0.633  -0.278     -0.141     -0.470     0.006
H25   -1.681  0.187   0.622   -1.640  0.129   0.598   1.365      -0.918     -0.599     0.062
H26   -1.328  -0.477  2.982   -1.340  -0.446  2.960   -1.581     2.165      0.607      0.036
H27   -0.546  -2.109  4.604   -0.517  -2.087  4.623   -0.253     -0.058     1.205      0.007
H28   1.588   -4.209  1.771   1.580   -4.157  1.770   -0.355     0.693      0.022      0.019
H29   0.872   -2.567  -0.042  0.842   -2.621  -0.020  -0.274     0.163      0.673      0.007

Sum of the work: 2.097 eV. Energy above the relaxed shape: 2.067 eV